A distorted molecule, calculated forces (meV/Å, ±9) and positions (Å). Atoms in the order of the SMILES, hydrogens last

CCNC(=O)CC(C)=O

Energy above the relaxed shape: 346 meV

atom Fx Fy Fz x y z
C1 210 -2460 -653 -0.836 0.264 -2.890
C2 -159 406 -484 0.525 -0.234 -2.382
N3 1452 2795 -283 0.652 -0.135 -0.941
C4 -1820 -2614 -802 0.121 -1.014 -0.124
O5 1017 1473 1026 -0.493 -2.026 -0.558
C6 638 -1140 1292 0.265 -0.791 1.352
C7 -1131 -883 338 0.317 0.638 1.877
C8 2347 1118 274 -0.310 0.816 3.249
O9 361 540 -69 0.769 1.550 1.234
H10 20 424 728 -0.892 0.109 -3.991
H11 87 -8 -56 -1.622 -0.350 -2.445
H12 -153 1775 158 -1.018 1.248 -2.600
H13 -243 -483 626 1.312 0.367 -2.886
H14 40 -34 -229 0.651 -1.285 -2.620
H15 -494 -1293 -477 1.007 0.757 -0.522
H16 -1101 494 -424 1.252 -1.262 1.684
H17 783 793 -460 -0.532 -1.409 1.854
H18 -1572 -439 -197 -1.346 0.678 3.231
H19 -86 -459 -171 -0.101 1.841 3.602
H20 -195 -6 -137 0.145 0.114 3.955